**Geometry and vibrations (computed, gas phase, Å, at the energy minimum)**

**OC[C@@H]1CCCS[C@H]2CCCC[C@H]12, C11H20OS**

33
C11H20OS
H -0.439 -0.965 -2.702
H -0.584 -1.973 0.071
H 1.220 -1.553 -2.873
C -1.782 2.186 1.216
C -0.388 1.858 1.743
C 0.815 -0.665 -0.972
H -1.204 2.962 -0.701
C -1.822 2.151 -0.306
C 1.385 -1.752 2.040
C 0.427 -2.014 -0.344
C 1.416 -2.501 0.715
H -0.389 1.816 2.832
O 0.993 0.501 -3.053
H 0.316 2.642 1.449
H -2.490 1.451 1.612
S 1.657 0.036 1.959
C 0.608 -0.738 -2.474
H 0.391 -2.771 -1.132
H -2.839 2.326 -0.662
H 2.168 -2.129 2.698
C -1.292 0.829 -0.855
H -1.301 0.865 -1.943
H 1.887 -0.527 -0.815
H 0.735 1.430 -0.636
H -0.630 -0.243 1.494
C 0.088 0.521 1.181
H 0.431 -1.913 2.546
H 0.902 0.433 -4.004
C 0.129 0.565 -0.351
H 1.218 -3.554 0.933
H -1.953 0.010 -0.548
H 2.424 -2.448 0.298
H -2.101 3.162 1.584

Frequencies (harmonic, cm-1): 84, 92, 126, 147, 208, 213, 235, 258, 284, 291, 311, 330, 357, 379, 417, 451, 465, 494, 532, 613, 684, 758, 786, 835, 841, 869, 875, 885, 924, 951, 963, 993, 1012, 1043, 1059, 1077, 1078, 1096, 1103, 1117, 1118, 1125, 1178, 1190, 1218, 1233, 1245, 1262, 1267, 1273, 1289, 1306, 1317, 1328, 1337, 1347, 1364, 1370, 1377, 1384, 1386, 1392, 1401, 1410, 1453, 1465, 1486, 1486, 1491, 1494, 1499, 1507, 1531, 2995, 3003, 3010, 3015, 3017, 3023, 3024, 3026, 3030, 3033, 3035, 3051, 3058, 3071, 3073, 3077, 3088, 3096, 3097, 3857
Zero-point energy: 786 kJ/mol
Entropy at 298.15 K (vibrations below 60 cm^-1 counted as 60): 458.1 J/(mol K)
Rotational constants (GHz): 0.758, 0.700, 0.430

**OC[C@@H]1CCN[C@@H](C(F)F)CC1, C8H15F2NO**

27
C8H15F2NO
H -0.568 2.301 0.619
H 0.771 2.093 -1.318
H 0.832 1.344 1.055
C -1.208 0.495 2.523
C 0.272 1.176 -1.002
H -0.261 0.312 3.044
C -0.096 1.327 0.473
O -2.220 -0.381 3.002
H -1.492 1.538 2.692
H 1.498 0.445 -3.393
N 0.510 -1.232 -1.554
F 2.915 -0.768 -2.697
H 1.174 -1.992 -1.554
H -0.759 -2.650 -0.792
C 1.216 0.007 -1.272
H -2.006 0.365 0.570
F 2.867 1.370 -2.270
H -1.202 -1.846 1.339
H -0.622 1.068 -1.619
C -0.555 -1.178 0.770
C -0.632 -1.571 -0.706
H 1.914 -0.074 -0.425
H -1.535 -1.126 -1.131
H -2.328 -0.236 3.943
C 2.076 0.284 -2.484
C -1.021 0.252 1.037
H 0.462 -1.322 1.150

Frequencies (harmonic, cm-1): 51, 79, 109, 120, 160, 204, 232, 237, 262, 293, 330, 374, 420, 452, 458, 487, 550, 566, 598, 754, 765, 856, 887, 919, 942, 973, 1040, 1044, 1068, 1082, 1093, 1109, 1111, 1120, 1158, 1182, 1190, 1218, 1237, 1261, 1276, 1296, 1309, 1326, 1331, 1352, 1359, 1383, 1401, 1407, 1410, 1415, 1447, 1456, 1486, 1491, 1499, 1513, 1519, 1524, 2960, 2990, 3006, 3012, 3019, 3028, 3036, 3042, 3066, 3085, 3094, 3096, 3109, 3559, 3862
Zero-point energy: 617 kJ/mol
Entropy at 298.15 K (vibrations below 60 cm^-1 counted as 60): 452.6 J/(mol K)
Rotational constants (GHz): 2.037, 0.442, 0.388

**OC[C@@H]1CCN[C@H](C(F)F)CC1, C8H15F2NO**

27
C8H15F2NO
H 0.620 -1.616 -1.193
H -1.109 -0.773 -2.511
H 0.468 1.912 0.770
H 0.243 -1.827 1.398
C -2.645 -0.687 -1.080
H -0.810 -2.401 -0.590
C 1.127 1.293 0.154
O 0.883 0.634 3.124
H 2.102 1.789 0.114
H -2.852 -0.506 -0.027
C 0.519 1.283 -1.243
H -0.781 -0.421 1.227
F -3.052 -1.946 -1.394
N -0.891 0.906 -1.208
H 0.727 1.544 2.867
H 2.063 -0.911 2.636
H 2.091 -0.608 0.248
C 0.054 -0.954 0.770
C 1.830 0.072 2.227
F -3.418 0.165 -1.813
C 1.307 -0.077 0.803
H 2.753 0.661 2.225
H 0.578 2.293 -1.649
H 1.106 0.640 -1.913
C -1.191 -0.496 -1.450
H -1.422 1.470 -1.854
C -0.302 -1.438 -0.638

Frequencies (harmonic, cm-1): 51, 71, 113, 125, 156, 228, 246, 254, 287, 303, 338, 352, 411, 456, 460, 498, 554, 610, 652, 760, 780, 866, 876, 916, 935, 951, 968, 1009, 1055, 1074, 1097, 1108, 1123, 1133, 1144, 1166, 1198, 1214, 1242, 1254, 1290, 1299, 1320, 1331, 1348, 1360, 1377, 1384, 1396, 1409, 1411, 1419, 1426, 1450, 1474, 1490, 1492, 1511, 1514, 1514, 2967, 2980, 2989, 3009, 3014, 3040, 3049, 3063, 3080, 3090, 3094, 3095, 3111, 3568, 3850
Zero-point energy: 618 kJ/mol
Entropy at 298.15 K (vibrations below 60 cm^-1 counted as 60): 449.7 J/(mol K)
Rotational constants (GHz): 1.642, 0.494, 0.448

**OC[C@@H]1CCN[C@@]2(/C=C\[C@H]3CCCNC3)CCCC[C@H]12, C17H30N2O**

50
C17H30N2O
C 1.997 1.050 -1.020
N -3.155 -0.728 2.769
H 2.653 -1.282 0.737
H -0.716 -2.510 -0.103
H -5.347 -1.292 0.266
H 5.341 -0.512 0.524
H -3.226 -0.997 -1.065
H -1.081 -0.853 2.637
C 2.746 1.354 1.353
H -0.738 1.717 -3.614
N 0.315 1.282 0.806
H -1.354 0.836 -1.528
H -3.130 -0.925 3.760
C -4.367 -1.284 2.182
C -1.958 -1.259 2.132
H 1.095 -1.379 -0.997
H 3.481 1.061 2.104
H 1.311 0.578 -4.367
C 0.333 -0.774 -0.520
C 0.097 1.635 -2.918
H 3.567 -1.263 -0.764
C 3.100 0.720 0.006
H 0.645 2.578 -2.978
C 2.279 0.505 -2.431
H 4.019 1.187 -0.372
H 1.297 -0.130 1.965
H 1.079 1.431 2.727
C -3.205 -1.341 -0.029
O 4.610 -0.924 0.989
H 0.493 -0.448 -3.205
H 2.783 2.444 1.262
C -0.719 -1.426 -0.013
H -1.889 0.235 0.634
C 3.439 -0.760 0.196
H -4.388 -2.385 2.243
C 1.026 0.499 -3.317
C 1.343 0.946 1.787
C -0.439 1.426 -1.496
H 0.275 2.292 0.720
H -4.521 0.215 0.669
C -1.928 -0.852 0.659
C -4.447 -0.873 0.721
H 2.696 -0.500 -2.391
H -1.908 -2.360 2.193
H -0.707 2.395 -1.066
C 0.564 0.728 -0.536
H -5.227 -0.905 2.734
H 3.047 1.135 -2.886
H 2.011 2.145 -1.094
H -3.193 -2.437 -0.060

Frequencies (harmonic, cm-1): 25, 38, 64, 84, 90, 94, 125, 151, 157, 209, 227, 249, 258, 263, 287, 309, 327, 344, 346, 394, 397, 411, 421, 446, 457, 481, 490, 545, 555, 583, 593, 650, 678, 721, 756, 780, 797, 822, 831, 839, 863, 879, 886, 892, 909, 911, 954, 956, 968, 972, 989, 1003, 1011, 1013, 1040, 1053, 1071, 1073, 1077, 1083, 1114, 1116, 1122, 1130, 1148, 1152, 1159, 1167, 1175, 1187, 1189, 1210, 1225, 1235, 1259, 1262, 1274, 1291, 1297, 1306, 1308, 1311, 1330, 1336, 1339, 1354, 1364, 1369, 1373, 1376, 1378, 1381, 1385, 1387, 1389, 1404, 1410, 1425, 1431, 1440, 1479, 1482, 1487, 1487, 1492, 1496, 1496, 1498, 1505, 1508, 1512, 1516, 1526, 1695, 2911, 2925, 2970, 2983, 3003, 3021, 3024, 3031, 3034, 3036, 3040, 3042, 3045, 3062, 3077, 3080, 3081, 3082, 3085, 3086, 3090, 3093, 3098, 3102, 3115, 3122, 3158, 3489, 3536, 3836
Zero-point energy: 1207 kJ/mol
Entropy at 298.15 K (vibrations below 60 cm^-1 counted as 60): 583.2 J/(mol K)
Rotational constants (GHz): 0.531, 0.215, 0.179

**OC[C@@H]1CCNC[C@@H]1C(F)F, C7H13F2NO**

24
C7H13F2NO
H -0.032 0.002 3.750
H -1.793 -1.020 -1.822
H -1.626 -0.312 0.671
C -0.009 -0.772 1.958
C -0.510 1.268 -1.316
H 1.722 1.147 1.377
H -0.503 -1.692 2.281
F 2.185 0.403 -0.409
H -1.597 1.389 -1.310
H -0.544 1.750 0.775
C -0.700 -1.077 -1.822
C -0.215 -1.474 -0.431
H -0.418 -1.833 -2.554
N -0.196 0.214 -2.269
C 1.411 1.250 0.340
H 0.807 0.159 -2.389
F 1.736 2.511 -0.061
H -0.086 2.204 -1.674
C -0.065 1.008 0.131
H 0.862 -1.650 -0.461
C -0.536 -0.382 0.591
H 1.066 -0.976 1.901
O -0.271 0.290 2.867
H -0.690 -2.409 -0.124

Frequencies (harmonic, cm-1): 69, 92, 130, 160, 197, 222, 263, 283, 311, 364, 387, 461, 479, 498, 580, 600, 769, 774, 800, 880, 900, 935, 963, 998, 1018, 1041, 1075, 1081, 1117, 1130, 1145, 1173, 1190, 1214, 1244, 1260, 1284, 1296, 1320, 1356, 1367, 1374, 1395, 1402, 1408, 1412, 1447, 1457, 1487, 1493, 1500, 1510, 1537, 2999, 3016, 3020, 3030, 3033, 3047, 3061, 3080, 3094, 3111, 3117, 3534, 3858
Zero-point energy: 543 kJ/mol
Entropy at 298.15 K (vibrations below 60 cm^-1 counted as 60): 421.7 J/(mol K)
Rotational constants (GHz): 1.221, 1.088, 0.737

**OC[C@@H]1CCO[C@H](Br)C1, C6H11BrO2**

20
C6H11BrO2
H 0.261 -2.170 -1.015
H -0.623 0.684 2.045
H -1.379 2.428 0.503
C 1.452 -0.143 0.335
H 2.103 -0.845 -0.183
O -1.645 -2.185 -0.182
H 1.895 0.054 1.316
H -2.061 -2.607 -0.935
C 1.476 1.195 -0.382
C -0.887 0.385 1.028
H -0.763 -0.802 -1.456
Br 1.298 0.921 -2.371
H -1.116 1.372 -0.891
H -1.913 0.018 1.044
C -0.788 1.598 0.127
H 0.133 -1.470 1.352
H 2.448 1.671 -0.321
C 0.055 -0.724 0.558
C -0.498 -1.476 -0.641
O 0.552 2.098 0.069

Frequencies (harmonic, cm-1): 84, 104, 133, 209, 248, 264, 292, 348, 371, 439, 508, 531, 584, 743, 811, 868, 876, 921, 988, 994, 1034, 1070, 1081, 1107, 1138, 1177, 1206, 1229, 1246, 1262, 1295, 1315, 1350, 1375, 1379, 1392, 1403, 1429, 1462, 1473, 1489, 1512, 1532, 3017, 3028, 3039, 3046, 3054, 3084, 3104, 3107, 3131, 3150, 3862
Zero-point energy: 448 kJ/mol
Entropy at 298.15 K (vibrations below 60 cm^-1 counted as 60): 399.9 J/(mol K)
Rotational constants (GHz): 1.633, 0.813, 0.660